## Calculated bond dissociation enthalpies (gas phase, 298.15 K, ±0.5 kcal/mol)

### C#CC(=O)C=CCO

bond: radicals formed; bond dissociation enthalpy (kcal/mol)
C-C: [C]#C + O=[C]C=CCO; 115.4
C-C: C#C[C]=O + [CH]=CCO; 97.2
C-C: [CH]=CC(=O)C#C + [CH2]O; 99.0
C-O: C#CC(=O)C=C[CH2] + hydroxyl radical ([OH]); 76.4
C-H: [C]#CC(=O)C=CCO + hydrogen atom ([H]); 131.8
C-H: C#CC(=O)[C]=CCO + hydrogen atom ([H]); 111.6
C-H: C#CC(=O)C=[C]CO + hydrogen atom ([H]); 108.2
C-H: C#CC(=O)C=C[CH]O + hydrogen atom ([H]); 67.5
O-H: C#CC(=O)C=CC[O] + hydrogen atom ([H]); 105.8

### Nc1cocc1CO

C-N: amino radical ([NH2]) + OCc1[c]coc1; 108.4
C-C: Nc1[c]coc1 + [CH2]O; 107.7
C-O: [CH2]c1cocc1N + hydroxyl radical ([OH]); 82.7
N-H: [NH]c1cocc1CO + hydrogen atom ([H]); 87.6
C-H: Nc1[c]occ1CO + hydrogen atom ([H]); 117.8
C-H: Nc1co[c]c1CO + hydrogen atom ([H]); 119.2
C-H: Nc1cocc1[CH]O + hydrogen atom ([H]); 86.4
O-H: Nc1cocc1C[O] + hydrogen atom ([H]); 105.3

### Nc1cscc1Br

C-N: amino radical ([NH2]) + Brc1[c]csc1; 107.2
C-Br: Nc1[c]csc1 + bromine atom ([Br]); 85.1
N-H: [NH]c1cscc1Br + hydrogen atom ([H]); 88.9
C-H: Nc1[c]scc1Br + hydrogen atom ([H]); 118.5
C-H: Nc1cs[c]c1Br + hydrogen atom ([H]); 119.2

### CC#CC=CC=CO

C-C: methyl radical ([CH3]) + [C]#CC=CC=CO; 117.6
C-C: [C]#CC + [CH]=CC=CO; 140.1
C-C: [CH]=CC#CC + [CH]=CO; 121.1
C-O: [CH]=CC=CC#CC + hydroxyl radical ([OH]); 110.5
C-H: [CH2]C#CC=CC=CO + hydrogen atom ([H]); 86.4
C-H: CC#C[C]=CC=CO + hydrogen atom ([H]); 102.4
C-H: CC#CC=[C]C=CO + hydrogen atom ([H]); 103.0
C-H: CC#CC=C[C]=CO + hydrogen atom ([H]); 101.6
C-H: CC#CC=CC=[C]O + hydrogen atom ([H]); 110.0
O-H: CC#CC=CC=C[O] + hydrogen atom ([H]); 73.1

### CC#CCC(=O)N=[N+]=[N-]

C-C: methyl radical ([CH3]) + [C]#CCC(=O)N=[N+]=[N-]; 126.6
C-C: [C]#CC + [CH2]C(=O)N=[N+]=[N-]; 117.4
C-C: [CH2]C#CC + [N-]=[N+]=N[C]=O; 76.3
C-N: CC#CC[C]=O + [N]=[N+]=[N-]; 77.9
C-H: [CH2]C#CCC(=O)N=[N+]=[N-] + hydrogen atom ([H]); 91.5
C-H: CC#C[CH]C(=O)N=[N+]=[N-] + hydrogen atom ([H]); 83.4

### C=CCC(O)CC#N

C-C: vinyl radical ([CH]=C) + [CH2]C(O)CC#N; 102.6
C-C: allyl radical ([CH2]C=C) + N#CC[CH]O; 74.7
C-O: C=CC[CH]CC#N + hydroxyl radical ([OH]); 97.6
C-C: C=CC[CH]O + [CH2]C#N; 80.7
C-C: [CH2]C(O)CC=C + [C]#N; 122.2
C-H: [CH]=CCC(O)CC#N + hydrogen atom ([H]); 111.3
C-H: C=[C]CC(O)CC#N + hydrogen atom ([H]); 108.3
C-H: C=C[CH]C(O)CC#N + hydrogen atom ([H]); 88.6
C-H: C=CC[C](O)CC#N + hydrogen atom ([H]); 94.9
O-H: C=CCC([O])CC#N + hydrogen atom ([H]); 107.9
C-H: C=CCC(O)[CH]C#N + hydrogen atom ([H]); 94.5